Calculated conformers of N#C[C@@]1(/C=N\O)CCCC[C@@H]1Cl (gas phase, atoms numbered as in the SMILES, hydrogens last, ±0.4 kJ/mol)

conformer	shape	ΔE (kJ/mol)
1	C2-C3-C4-N5 -55°; C4-N5-O6-H14 177°; C2 on C3 axial; C4 on C3 equatorial; Cl12 on C11 axial	0.0
2	C2-C3-C4-N5 55°; C4-N5-O6-H14 -176°; C2 on C3 axial; C4 on C3 equatorial; Cl12 on C11 axial	2.4
3	C2-C3-C4-N5 56°; C4-N5-O6-H14 -175°; C2 on C3 equatorial; C4 on C3 axial; Cl12 on C11 equatorial	6.4
4	C2-C3-C4-N5 -27°; C4-N5-O6-H14 178°; C2 on C3 equatorial; C4 on C3 axial; Cl12 on C11 equatorial	22.9